**Enthalpies of isomers, computed (gas phase, 298.15 K)**

**C10H17FN3O2P (±3 kJ/mol)**

isomer	relative enthalpy (kJ/mol)
CNc1[nH]c([P@](C)[C@H](C(=O)O)C(C)C)nc1F	0
C[P@](CCO)C[C@@](C)(CO)c1cnnnc1F	247

**C13H15N3 (±1.1 kJ/mol)**

isomer	relative enthalpy (kJ/mol)
C(=N\c1ccc2nc[nH]c2c1)/C1CCCC1	0
C(=N/c1ccc2nc[nH]c2c1)/C1CCCC1	9

**C9H6N6S (±1.1 kJ/mol)**

isomer	relative enthalpy (kJ/mol)
C(=C/c1[nH]cc2cnnnc12)/c1nncs1	0
C(=C\c1[nH]cc2cnnnc12)/c1nncs1	27

**C16H26OS2 (±1.2 kJ/mol)**

isomer	relative enthalpy (kJ/mol)
C#C[C@H]1C[C@H](C(C)C)[C@H](OC[C@H]2CCCCSC2)S1	0
C#C[C@H]1C[C@@H](C(C)C)[C@H](OC[C@@H]2CCCCSC2)S1	5
C#C[C@H]1C[C@H](C(C)C)[C@@H](OC[C@H]2CCCCSC2)S1	5
C#C[C@H]1C[C@@H](C(C)C)[C@H](OC[C@H]2CCCCSC2)S1	6